Conformers, computed (isolated molecules, atoms numbered as in the SMILES, hydrogens last, ±0.004 eV)

O=C[C@@H]1C[C@H]2SCC[C@@]2(S(=O)(=O)c2nccc3ncncc23)CO1

conformer	shape	energy above the lowest (eV)
1	O1-C2-C3-C4 112°; C8-C9-S10-O11 51°; C9-S10-C13-N14 88°; C2 on C3 equatorial; S6 on C5 axial; C8 on C9 equatorial; S10 on C9 axial	0.000
2	O1-C2-C3-C4 -57°; C8-C9-S10-O11 -179°; C9-S10-C13-N14 -5°; C2 on C3 equatorial; S6 on C5 axial; C8 on C9 equatorial; S10 on C9 axial	0.017
3	O1-C2-C3-C4 112°; C8-C9-S10-O11 51°; C9-S10-C13-N14 -82°; C2 on C3 equatorial; S6 on C5 axial; C8 on C9 equatorial; S10 on C9 axial	0.047
4	O1-C2-C3-C4 116°; C8-C9-S10-O11 -46°; C9-S10-C13-N14 -3°	0.064

O=C[C@@H]1C[C@H]2SCC[C@]2(S(=O)(=O)c2nccc3ncncc23)CO1

conformer	shape	energy above the lowest (eV)
1	O1-C2-C3-C4 122°; C8-C9-S10-O11 17°; C9-S10-C13-N14 75°; C2 on C3 axial; S6 on C5 equatorial; C8 on C9 equatorial; S10 on C9 axial	0.000
2	O1-C2-C3-C4 120°; C8-C9-S10-O11 151°; C9-S10-C13-N14 -78°; C2 on C3 axial; S6 on C5 equatorial; C8 on C9 equatorial; S10 on C9 axial	0.040
3	O1-C2-C3-C4 119°; C8-C9-S10-O11 -43°; C9-S10-C13-N14 -94°; C2 on C3 axial; S6 on C5 equatorial; C8 on C9 equatorial; S10 on C9 axial	0.064

CC(=O)N/C=C/[C@@H](O)CCl

conformer	shape	energy above the lowest (eV)
1	C1-C2-N4-C5 178°; C2-N4-C5-C6 -179°; C5-C6-C7-O8 128°; C6-C7-O8-H18 172°; C6-C7-C9-Cl10 -178°	0.000
2	C1-C2-N4-C5 -179°; C2-N4-C5-C6 179°; C5-C6-C7-O8 -6°; C6-C7-O8-H18 175°; C6-C7-C9-Cl10 177°	0.025
3	C1-C2-N4-C5 178°; C2-N4-C5-C6 3°; C5-C6-C7-O8 -2°; C6-C7-O8-H18 175°; C6-C7-C9-Cl10 178°	0.026
4	C1-C2-N4-C5 0°; C2-N4-C5-C6 -179°; C5-C6-C7-O8 -4°; C6-C7-O8-H18 175°; C6-C7-C9-Cl10 177°	0.035
5	C1-C2-N4-C5 178°; C2-N4-C5-C6 -178°; C5-C6-C7-O8 116°; C6-C7-O8-H18 72°; C6-C7-C9-Cl10 -64°	0.035

CC(=O)N/C=C\[C@@H](O)CCl

conformer	shape	energy above the lowest (eV)
1	C1-C2-N4-C5 -176°; C2-N4-C5-C6 -179°; C5-C6-C7-O8 -18°; C6-C7-O8-H18 174°; C6-C7-C9-Cl10 179°; hydrogen bond N4-H···O8 1.99 Å	0.000
2	C1-C2-N4-C5 175°; C2-N4-C5-C6 176°; C5-C6-C7-O8 42°; C6-C7-O8-H18 66°; C6-C7-C9-Cl10 -64°; hydrogen bond N4-H···O8 2.11 Å	0.041
3	C1-C2-N4-C5 175°; C2-N4-C5-C6 177°; C5-C6-C7-O8 48°; C6-C7-O8-H18 47°; C6-C7-C9-Cl10 64°; hydrogen bond N4-H···O8 2.17 Å	0.108
4	C1-C2-N4-C5 1°; C2-N4-C5-C6 -179°; C5-C6-C7-O8 -21°; C6-C7-O8-H18 173°; C6-C7-C9-Cl10 178°; hydrogen bond N4-H···O8 2.02 Å	0.111
5	C1-C2-N4-C5 179°; C2-N4-C5-C6 180°; C5-C6-C7-O8 -29°; C6-C7-O8-H18 -56°; C6-C7-C9-Cl10 -62°; hydrogen bond N4-H···O8 2.20 Å	0.111

O=C(NC(=O)[C@@H]1CCN1)C1C[C@H]2CCC[C@@H]2C1

conformer	shape	energy above the lowest (eV)
1	O1-C2-N3-C4 178°; C2-N3-C4-O5 2°; N3-C4-C6-C7 92°; O1-C2-C10-C11 104°; hydrogen bond N3-H···N9 2.14 Å	0.000
2	O1-C2-N3-C4 1°; C2-N3-C4-O5 -172°; N3-C4-C6-C7 164°; O1-C2-C10-C11 85°	0.115
3	O1-C2-N3-C4 1°; C2-N3-C4-O5 -179°; N3-C4-C6-C7 -78°; O1-C2-C10-C11 111°	0.138
4	O1-C2-N3-C4 2°; C2-N3-C4-O5 -2°; N3-C4-C6-C7 91°; O1-C2-C10-C11 4°; hydrogen bond N3-H···N9 2.12 Å	0.199

O=C(NC(=O)[C@@H]1CCN1)[C@@H]1C[C@H]2CCC[C@H]2C1

conformer	shape	energy above the lowest (eV)
1	O1-C2-N3-C4 -177°; C2-N3-C4-O5 0°; N3-C4-C6-C7 92°; O1-C2-C10-C11 15°; hydrogen bond N3-H···N9 2.14 Å	0.000
2	O1-C2-N3-C4 176°; C2-N3-C4-O5 1°; N3-C4-C6-C7 94°; O1-C2-C10-C11 100°; hydrogen bond N3-H···N9 2.14 Å	0.002
3	O1-C2-N3-C4 176°; C2-N3-C4-O5 4°; N3-C4-C6-C7 94°; O1-C2-C10-C11 102°; hydrogen bond N3-H···N9 2.14 Å	0.033
4	O1-C2-N3-C4 1°; C2-N3-C4-O5 -173°; N3-C4-C6-C7 166°; O1-C2-C10-C11 64°	0.077
5	O1-C2-N3-C4 179°; C2-N3-C4-O5 -1°; N3-C4-C6-C7 -79°; O1-C2-C10-C11 100°	0.116